**Calculated reaction enthalpies from bond strengths (isolated molecules, 298.15 K, bond dissociation enthalpies in kJ/mol, machine-learned potential, ±2 kJ/mol)**

C#CCC(=O)N(C)CF + C (methane) -> C#CCC(C)=O ((2-oxopropyl)acetylene) + CNCF: ΔH 53 kJ/mol
  broken: C-N in C#CCC(=O)N(C)CF 389, C-H in C (methane) 438
  formed: C-C in C#CCC(C)=O ((2-oxopropyl)acetylene) 359, N-H in CNCF 415